Computed positions (Å), relaxed molecules. Atoms in no particular order

{"atoms": ["H", "H", "H", "C", "C", "C", "H", "H", "H", "C", "C", "C", "O", "H", "H", "C", "H", "H"],
 "positions": [[1.29, -1.26, 1.05], [-1.48, 0.41, 0.72], [-0.97, 3.39, 1.22], [-0.99, 1.36, 0.64], [1.09, 0.28, -0.46], [0.85, -1.09, 0.08], [1.32, -3.16, -0.56], [0.98, -2.0, -1.93], [-2.33, 2.36, 1.93], [0.86, -2.24, -0.88], [-1.46, 2.43, 1.3], [-0.42, -1.82, -0.23], [0.19, 0.75, -1.46], [2.13, 0.51, -0.67], [0.67, 2.42, -0.25], [0.22, 1.44, -0.2], [-0.84, -2.45, 0.54], [-1.14, -1.31, -0.86]]}

Bonds of each atom but hydrogen, with their lengths:
C4: H2 1.07, C11 1.34, C16 1.48
C5: C6 1.49, O13 1.43, H14 1.09, C16 1.47
C6: H1 1.08, C5 1.49, C10 1.50, C12 1.50
C10: C6 1.50, H7 1.08, H8 1.08, C12 1.50
C11: H3 1.08, C4 1.34, H9 1.08
C12: C6 1.50, C10 1.50, H17 1.08, H18 1.08
O13: C5 1.43, C16 1.44
C16: C4 1.48, C5 1.47, O13 1.44, H15 1.08

Double bond: C4=C11

SMILES: C=C[C@@H]1O[C@@H]1C1CC1

Atoms in the order of the SMILES: C11, C4, C16, O13, C5, C6, C10, C12

{"atoms": ["C", "C", "H", "H", "H", "C", "C", "H", "H", "H", "H", "H", "H", "H", "O", "C", "H", "C", "N", "O", "H", "H", "C", "C", "C", "H", "C", "H", "C", "N", "H", "P", "H"],
 "positions": [[0.38, 2.41, -1.38], [-0.08, -0.83, 2.37], [0.14, 1.41, -3.15], [-0.36, -1.45, 1.53], [-0.43, 2.61, 3.86], [-0.21, 0.02, -0.85], [-1.33, -0.76, -1.12], [2.18, -2.36, -1.34], [-2.32, -0.32, -1.05], [-0.98, 2.55, -2.89], [1.46, 2.22, -1.31], [0.23, 3.43, -1.04], [1.16, 1.42, 1.12], [-1.43, 1.71, -0.48], [1.35, -4.52, -1.91], [0.07, -2.65, -1.52], [1.01, -0.73, 2.39], [0.1, 1.69, 1.01], [0.0, 2.34, -2.79], [-0.8, -4.71, -2.09], [-0.4, -1.33, 3.28], [0.95, 1.5, 3.75], [-1.2, -2.1, -1.46], [-0.14, 1.56, 3.78], [1.21, -1.89, -1.28], [1.94, 0.03, -0.73], [-0.36, 1.47, -0.43], [0.02, 2.75, 1.25], [1.06, -0.56, -0.94], [0.22, -4.07, -1.87], [-0.49, 1.05, 4.67], [-0.91, 0.81, 2.29], [-2.06, -2.72, -1.66]]}

Bonds of each atom but hydrogen, with their lengths:
C1: H11 1.10, H12 1.09, N19 1.46, C27 1.53
C2: H4 1.08, H17 1.09, H21 1.09, P32 1.84
C6: C7 1.39, C27 1.52, C29 1.40
C7: C6 1.39, H9 1.09, C23 1.39
O15: N30 1.22
C16: C23 1.39, C25 1.39, N30 1.47
C18: H13 1.10, C27 1.53, H28 1.09, P32 1.85
N19: C1 1.46, H3 1.01, H10 1.01
O20: N30 1.22
C23: C7 1.39, C16 1.39, H33 1.08
C24: H5 1.09, H22 1.09, H31 1.08, P32 1.84
C25: H8 1.08, C16 1.39, C29 1.38
C27: C1 1.53, C6 1.52, H14 1.10, C18 1.53
C29: C6 1.40, C25 1.38, H26 1.08
N30: O15 1.22, C16 1.47, O20 1.22
P32: C2 1.84, C18 1.85, C24 1.84

Double bond: O20=N30
Aromatic bonds: C6:C7, C6:C29, C7:C23, C16:C23, C16:C25, C25:C29

SMILES: CP(C)C[C@@H](CN)c1ccc([N+](=O)[O-])cc1

Atoms in the order of the SMILES: C24, P32, C2, C18, C27, C1, N19, C6, C7, C23, C16, N30, O20, O15, C25, C29

{"atoms": ["H", "H", "C", "C", "N", "H", "C", "C", "H", "H", "H", "O", "H", "H", "N"],
 "positions": [[0.66, 1.74, 0.84], [-1.49, -0.87, -0.63], [0.92, 1.28, -0.1], [0.23, 0.26, -0.63], [-0.84, -0.4, -0.02], [-0.36, -0.22, -2.63], [0.53, -0.28, -2.0], [-1.19, -0.56, 1.3], [1.74, 1.7, -0.66], [1.32, 0.29, -2.47], [0.66, 0.0, 1.97], [-2.24, -1.09, 1.6], [0.83, -1.33, -1.94], [-0.48, -0.44, 3.16], [-0.3, -0.08, 2.23]]}

Bonds of each atom but hydrogen, with their lengths:
C3: H1 1.08, C4 1.34, H9 1.08
C4: C3 1.34, N5 1.40, C7 1.50
N5: H2 1.01, C4 1.40, C8 1.37
C7: C4 1.50, H6 1.09, H10 1.08, H13 1.09
C8: N5 1.37, O12 1.21, N15 1.37
O12: C8 1.21
N15: C8 1.37, H11 1.00, H14 1.01

Double bonds: C3=C4, C8=O12

SMILES: C=C(C)NC(N)=O

Atoms in the order of the SMILES: C3, C4, C7, N5, C8, N15, O12

{"atoms": ["H", "H", "H", "H", "H", "C", "H", "H", "O", "H", "C", "H", "C", "H", "C", "N", "C", "C", "C", "H", "C", "C", "C", "H", "H", "H", "H", "C", "C", "C"],
 "positions": [[1.54, 3.65, 3.37], [-3.82, 0.17, 0.82], [-0.65, 2.62, 3.16], [0.84, 0.78, 1.15], [3.55, -1.57, -3.34], [-1.19, 0.42, 1.53], [1.38, 0.7, -2.93], [2.39, -2.65, -4.12], [-2.06, -1.64, 0.85], [-0.15, 1.1, -1.05], [2.52, -1.65, -3.7], [-2.74, -0.16, 2.85], [0.22, -2.25, -0.73], [-0.14, -3.07, -0.13], [1.11, -2.47, -1.78], [-3.61, 0.99, 1.37], [-0.22, -0.96, -0.44], [-0.03, 1.1, 1.71], [-1.22, -0.78, 0.66], [-2.36, 1.54, 2.93], [-2.48, 0.71, 2.25], [1.55, -1.41, -2.58], [0.21, 0.1, -1.24], [2.24, 2.44, 2.16], [1.46, -3.47, -1.98], [2.39, -0.92, -4.5], [-3.38, 1.73, 0.73], [0.19, 2.23, 2.59], [1.39, 2.81, 2.71], [1.07, -0.13, -2.31]]}

Bonds of each atom but hydrogen, with their lengths:
C6: C18 1.36, C19 1.48, C21 1.51
O9: C19 1.22
C11: H5 1.09, H8 1.09, C22 1.50, H26 1.09
C13: H14 1.08, C15 1.39, C17 1.39
C15: C13 1.39, C22 1.40, H25 1.08
N16: H2 1.01, C21 1.46, H27 1.01
C17: C13 1.39, C19 1.50, C23 1.40
C18: H4 1.08, C6 1.36, C28 1.45
C19: C6 1.48, O9 1.22, C17 1.50
C21: C6 1.51, H12 1.09, N16 1.46, H20 1.08
C22: C11 1.50, C15 1.40, C30 1.39
C23: H10 1.08, C17 1.40, C30 1.39
C28: H3 1.09, C18 1.45, C29 1.34
C29: H1 1.08, H24 1.08, C28 1.34
C30: H7 1.08, C22 1.39, C23 1.39

Double bonds: C6=C18, O9=C19, C28=C29
Aromatic bonds: C13:C15, C13:C17, C15:C22, C17:C23, C22:C30, C23:C30

SMILES: C=C/C=C(\CN)C(=O)c1ccc(C)cc1

Atoms in the order of the SMILES: C29, C28, C18, C6, C21, N16, C19, O9, C17, C23, C30, C22, C11, C15, C13

{"atoms": ["F", "C", "H", "C", "O", "C", "F", "C", "H", "H", "H", "C", "H", "H", "H", "C", "F"],
 "positions": [[-1.4, 0.05, 2.07], [0.01, -0.54, -0.58], [1.81, 0.65, -0.18], [0.78, 0.53, 0.13], [0.94, -2.76, -0.58], [0.34, 1.32, 1.11], [-1.18, 2.1, 2.7], [0.27, -0.51, -2.08], [0.17, -1.98, 1.11], [-0.27, -1.31, -2.57], [0.98, 2.06, 1.57], [-1.06, 1.27, 1.66], [-0.05, 0.44, -2.5], [1.33, -0.66, -2.28], [-1.06, -0.42, -0.38], [0.4, -1.88, 0.03], [-1.98, 1.64, 0.75]]}

Bonds of each atom but hydrogen, with their lengths:
F1: C12 1.33
C2: C4 1.50, C8 1.52, H15 1.10, C16 1.52
C4: C2 1.50, H3 1.08, C6 1.33
O5: C16 1.20
C6: C4 1.33, H11 1.08, C12 1.50
F7: C12 1.34
C8: C2 1.52, H10 1.08, H13 1.09, H14 1.09
C12: F1 1.33, C6 1.50, F7 1.34, F17 1.35
C16: C2 1.52, O5 1.20, H9 1.11
F17: C12 1.35

Double bonds: C4=C6, O5=C16

SMILES: C[C@@H](C=O)/C=C\C(F)(F)F

Atoms in the order of the SMILES: C8, C2, C16, O5, C4, C6, C12, F17, F1, F7

{"atoms": ["H", "H", "H", "C", "H", "C", "C", "C", "H", "F", "H", "H", "H", "C", "H", "H", "C", "H", "C", "H", "H"],
 "positions": [[-1.75, -0.17, -1.31], [1.38, 1.81, -1.78], [1.98, 0.2, -1.35], [-0.24, -1.52, 0.74], [0.55, -3.29, 1.66], [0.21, -0.27, 0.67], [0.0, -2.39, 1.92], [-0.65, 1.95, 0.04], [0.55, -1.85, 2.7], [-1.21, -2.81, 2.47], [-0.09, 2.39, 0.87], [-0.79, -1.97, -0.08], [-1.65, 1.71, 0.4], [-0.75, 0.1, -1.63], [-0.26, -0.79, -2.04], [-0.84, 0.83, -2.43], [0.05, 0.69, -0.48], [2.05, 1.5, -0.17], [1.45, 1.07, -0.97], [0.75, 0.13, 1.52], [-0.73, 2.69, -0.75]]}

Bonds of each atom but hydrogen, with their lengths:
C4: C6 1.33, C7 1.49, H12 1.09
C6: C4 1.33, C17 1.51, H20 1.08
C7: C4 1.49, H5 1.09, H9 1.10, F10 1.39
C8: H11 1.09, H13 1.09, C17 1.53, H21 1.09
F10: C7 1.39
C14: H1 1.08, H15 1.10, H16 1.09, C17 1.52
C17: C6 1.51, C8 1.53, C14 1.52, C19 1.53
C19: H2 1.10, H3 1.09, C17 1.53, H18 1.09

Double bond: C4=C6

SMILES: CC(C)(C)/C=C/CF

Atoms in the order of the SMILES: C14, C17, C19, C8, C6, C4, C7, F10

{"atoms": ["H", "C", "C", "C", "H", "C", "C", "F", "H", "N", "F", "H", "H", "H", "H", "C", "C", "H", "C", "H", "C", "O", "S", "F", "H", "C", "N", "H", "H", "H", "C"],
 "positions": [[4.3, 0.31, -1.66], [3.74, 2.96, -1.56], [-1.94, -1.17, 2.09], [3.24, 0.51, -1.54], [-5.66, -0.56, 2.08], [0.52, 1.01, -1.25], [-1.6, -0.97, 0.62], [4.03, 3.42, -0.34], [-0.87, -1.28, -1.79], [-0.49, -1.61, 0.2], [4.89, 2.62, -2.14], [-1.28, -3.04, 2.53], [-4.53, -0.1, 0.78], [1.06, 3.09, -1.33], [0.48, -2.38, -1.46], [1.41, 2.07, -1.36], [0.0, -1.45, -1.16], [-0.54, 1.2, -1.15], [2.77, 1.81, -1.5], [-4.34, 0.56, 2.42], [2.34, -0.55, -1.44], [-2.3, -0.27, -0.11], [-3.65, -1.75, 2.31], [3.23, 3.99, -2.25], [-1.85, -0.19, 2.57], [-4.63, -0.31, 1.84], [-1.02, -2.08, 2.74], [2.7, -1.57, -1.48], [0.1, -1.99, 0.92], [-1.09, -1.98, 3.74], [0.98, -0.31, -1.29]]}

Bonds of each atom but hydrogen, with their lengths:
C2: F8 1.34, F11 1.33, C19 1.51, F24 1.34
C3: C7 1.52, S23 1.82, H25 1.09, N27 1.45
C4: H1 1.09, C19 1.38, C21 1.39
C6: C16 1.39, H18 1.08, C31 1.40
C7: C3 1.52, N10 1.35, O22 1.23
F8: C2 1.34
N10: C7 1.35, C17 1.45, H29 1.01
F11: C2 1.33
C16: C6 1.39, H14 1.08, C19 1.39
C17: H9 1.09, N10 1.45, H15 1.09, C31 1.51
C19: C2 1.51, C4 1.38, C16 1.39
C21: C4 1.39, H28 1.08, C31 1.39
O22: C7 1.23
S23: C3 1.82, C26 1.80
F24: C2 1.34
C26: H5 1.09, H13 1.09, H20 1.09, S23 1.80
N27: C3 1.45, H12 1.02, H30 1.01
C31: C6 1.40, C17 1.51, C21 1.39

Double bond: C7=O22
Aromatic bonds: C4:C19, C4:C21, C6:C16, C6:C31, C16:C19, C21:C31

SMILES: CS[C@@H](N)C(=O)NCc1ccc(C(F)(F)F)cc1

Atoms in the order of the SMILES: C26, S23, C3, N27, C7, O22, N10, C17, C31, C6, C16, C19, C2, F11, F24, F8, C4, C21

{"atoms": ["N", "O", "S", "N", "H", "C", "C", "H", "H", "C", "C", "H", "C", "H", "H", "C", "H", "C", "C", "H"],
 "positions": [[-1.57, -0.46, -3.98], [-2.14, 0.56, -2.04], [1.99, 1.15, 3.01], [2.08, -0.38, 0.83], [0.49, 1.88, 4.78], [0.54, 1.26, 3.9], [-0.03, -0.52, -2.14], [2.33, -1.01, -1.07], [-2.41, -0.14, -4.42], [-1.34, -0.08, -2.69], [1.26, 0.12, 1.83], [-0.32, 0.47, -0.33], [0.35, -0.16, -0.91], [-0.67, -0.83, 1.6], [-1.44, 0.42, 3.77], [-0.05, -0.16, 2.16], [0.61, -1.15, -2.76], [1.64, -0.55, -0.37], [-0.45, 0.5, 3.35], [-0.87, -0.9, -4.53]]}

Bonds of each atom but hydrogen, with their lengths:
N1: H9 1.00, C10 1.36, H20 0.99
O2: C10 1.21
S3: C6 1.70, C11 1.73
N4: C11 1.39, C18 1.29
C6: S3 1.70, H5 1.08, C19 1.36
C7: C10 1.49, C13 1.34, H17 1.09
C10: N1 1.36, O2 1.21, C7 1.49
C11: S3 1.73, N4 1.39, C16 1.38
C13: C7 1.34, H12 1.09, C18 1.45
C16: C11 1.38, H14 1.07, C19 1.42
C18: N4 1.29, H8 1.09, C13 1.45
C19: C6 1.36, H15 1.08, C16 1.42

Double bonds: O2=C10, N4=C18, C7=C13
Aromatic bonds: S3:C6, S3:C11, C6:C19, C11:C16, C16:C19

SMILES: NC(=O)/C=C/C=N\c1cccs1

Atoms in the order of the SMILES: N1, C10, O2, C7, C13, C18, N4, C11, C16, C19, C6, S3